# Computed acidities (gas phase, 298.15 K, ±3 kJ/mol)

## Cc1oncc1CO

| ion formed | atom | deprotonation enthalpy (kJ/mol) |
| --- | --- | --- |
| Cc1oncc1C[O-] | O | 1534 |

## Cc1sc(Cc2ncc(Cl)s2)c(S(=O)(=O)CN(C)C)c1[Si](C)(C)C

| ion formed | atom | deprotonation enthalpy (kJ/mol) |
| --- | --- | --- |
| Cc1sc(Cc2ncc(Cl)s2)c(S(=O)(=O)[CH-]N(C)C)c1[Si](C)(C)C | C | 1477 |

## Cc1sc(OC(=O)c2cnc(CO)c(O)c2)cc1C(F)(F)F

| ion formed | atom | deprotonation enthalpy (kJ/mol) |
| --- | --- | --- |
| Cc1sc(OC(=O)c2cnc(CO)c([O-])c2)cc1C(F)(F)F | O | 1366 |

## Cc1sc2c(c1N[Si](C)(C)C)SC(C(=O)O)CC2

| ion formed | atom | deprotonation enthalpy (kJ/mol) |
| --- | --- | --- |
| Cc1sc2c(c1N[Si](C)(C)C)SC(C(=O)[O-])CC2 | O | 1388 |
| Cc1sc2c(c1[N-][Si](C)(C)C)SC(C(=O)O)CC2 | N | 1466 |
| Cc1sc2c(c1N[Si](C)(C)C)S[C-](C(=O)O)CC2 | C | 1468 |

## Cc1scnc1C=NO

| ion formed | atom | deprotonation enthalpy (kJ/mol) |
| --- | --- | --- |
| Cc1scnc1C=N[O-] | O | 1479 |